Isomers, computed (gas phase, 298.15 K):

C9H15F (±0.009 eV)

isomer: enthalpy above the lowest of these (eV)
CC(C)(C)/C(=C\F)C1CC1: 0.000
CC(C)(C)/C(=C/F)C1CC1: 0.005

C10H10F3NO (±0.03 eV)

FC(F)(F)O[C@H]1CC[C@@H]1c1ccncc1: 0.000
OC[C@H]1CN1c1ccc(C(F)(F)F)cc1: 0.433

C14H21N (±0.03 eV)

CC[C@H]1CCC[C@@H](Cc2ccccc2)N1: 0.000
CC(C)[C@H]1CCC[C@@H](c2ccccc2)N1: 0.040
CC(C)(C)[C@H]1CCN(c2ccccc2)C1: 0.259
CC(C)C1CCN(c2ccccc2)CC1: 0.292
CCN1CCC(Cc2ccccc2)CC1: 0.325
CCC1CCN(Cc2ccccc2)CC1: 0.333
CC(C)N1CCC(c2ccccc2)CC1: 0.336
CC(C)N1CC[C@H](Cc2ccccc2)C1: 0.443
CC(C)[C@H]1CCN(Cc2ccccc2)C1: 0.477
C/N=C(/Cc1ccccc1)CC(C)(C)C: 0.570
Cc1ccc(C[C@H](CN)C2CCC2)cc1: 0.930
Cc1ccc([C@H](CN)CC2CCC2)cc1: 0.937

C2H3N3S (±0.013 eV)

Nc1ncsn1: 0.000
Nc1cnsn1: 0.259
N#CNC(N)=S: 0.443
Sc1ncn[nH]1: 0.628
Nc1csnn1: 1.089
Sc1cn[nH]n1: 1.243
Nc1cnns1: 1.251
Sc1c[nH]nn1: 1.391
Sc1cnn[nH]1: 1.394
Cc1nnns1: 1.472
Sn1ccnn1: 1.957
[N-]=[N+]=N/C=C\S: 2.540

C11H21NO (±0.01 eV)

CC(=O)N[C@H]1CCCC[C@@H]1C(C)C: 0.000
CC(=O)N[C@H]1CCCC[C@H]1C(C)C: 0.037

C9H15N5O (±0.011 eV)

CC(C)(C/C=N\O)[C@H]1Cc2n[nH]nc2N1: 0.000
CC(C)(C/C=N/O)[C@H]1Cc2n[nH]nc2N1: 0.009